Bonds broken and formed (calculated, isolated molecules, 298.15 K, bond dissociation enthalpies in kcal/mol, machine-learned potential, ±0.5 kcal/mol)

C#CCN(C)C(=O)CO + methane (C) -> CN(C)C(=O)CO + propyne (C#CC)
Broken: N-C in C#CCN(C)C(=O)CO 78.0, C-H in methane (C) 104.7
Formed: N-C in CN(C)C(=O)CO 90.3, C-H in propyne (C#CC) 91.5
ΔH = 182.7 - 181.8 = 0.9 kcal/mol

C#CCN(C)C(=O)CS + hydrogen fluoride (F) -> O=C(F)CS + C#CCNC
Broken: C-N in C#CCN(C)C(=O)CS 91.5, F-H in hydrogen fluoride (F) 136.3
Formed: C-F in O=C(F)CS 119.4, N-H in C#CCNC 96.1
ΔH = 227.8 - 215.5 = 12.3 kcal/mol